**Enthalpies of isomers of C8H8F2N4O6, calculated (gas phase, 298.15 K, ±0.3 kcal/mol)**

isomer: enthalpy above the lowest of these (kcal/mol)
COC(=O)O[C@]1(C(=O)c2nnon2)CO[C@@H](C(F)F)N1: 0.0
COC(=O)O[C@]1(C(=O)c2nnon2)CO[C@H](C(F)F)N1: 0.7